**Calculated electron affinities of radicals (gas phase, 298.15 K, ±0.02 eV)**

| radical | anion | electron affinity (eV) |
| --- | --- | --- |
| [CH2]S(=O)(=O)C1CC(C2CC2)OC1=O | [CH2-]S(=O)(=O)C1CC(C2CC2)OC1=O | 2.620 |
| CS(=O)(=O)[C]1CC(C2CC2)OC1=O | CS(=O)(=O)[C-]1CC(C2CC2)OC1=O | 3.005 |